Computed conformers (gas phase, atoms numbered as in the SMILES, hydrogens last, ±0.004 eV)

COC(=O)[C@@H]1C[C@]1(F)C(C)(C)CC(=O)[C@@H]1SCCC[C@@H](P(C)C)S1:

| conformer | shape | relative energy (eV) |
| --- | --- | --- |
| 1 | C1-O2-C3-O4 2°; O2-C3-C5-C6 -168°; C6-C7-C9-C10 109°; C7-C9-C12-C13 171°; C9-C12-C13-O14 85° | 0.000 |
| 2 | C1-O2-C3-O4 1°; O2-C3-C5-C6 180°; C6-C7-C9-C10 102°; C7-C9-C12-C13 -60°; C9-C12-C13-O14 -84° | 0.033 |
| 3 | C1-O2-C3-O4 2°; O2-C3-C5-C6 -165°; C6-C7-C9-C10 -178°; C7-C9-C12-C13 -78°; C9-C12-C13-O14 -2° | 0.096 |
| 4 | C1-O2-C3-O4 -1°; O2-C3-C5-C6 -179°; C6-C7-C9-C10 -33°; C7-C9-C12-C13 -64°; C9-C12-C13-O14 83° | 0.117 |
| 5 | C1-O2-C3-O4 0°; O2-C3-C5-C6 -172°; C6-C7-C9-C10 -148°; C7-C9-C12-C13 60°; C9-C12-C13-O14 29° | 0.157 |

C=C[C@@H](N)C(=O)NCC(F)(F)F:

| conformer | shape | relative energy (eV) |
| --- | --- | --- |
| 1 | C1-C2-C3-N4 12°; C2-C3-N4-H17 38°; C2-C3-C5-O6 41°; C3-C5-N7-C8 -180°; C5-N7-C8-C9 -109°; hydrogen bond N7-H···N4 2.12 Å | 0.000 |
| 2 | C1-C2-C3-N4 12°; C2-C3-N4-H17 -80°; C2-C3-C5-O6 40°; C3-C5-N7-C8 -173°; C5-N7-C8-C9 103° | 0.003 |
| 3 | C1-C2-C3-N4 -6°; C2-C3-N4-H17 -49°; C2-C3-C5-O6 76°; C3-C5-N7-C8 177°; C5-N7-C8-C9 110° | 0.003 |
| 4 | C1-C2-C3-N4 131°; C2-C3-N4-H17 -82°; C2-C3-C5-O6 -151°; C3-C5-N7-C8 172°; C5-N7-C8-C9 -106° | 0.056 |
| 5 | C1-C2-C3-N4 109°; C2-C3-N4-H17 -69°; C2-C3-C5-O6 30°; C3-C5-N7-C8 -175°; C5-N7-C8-C9 105° | 0.062 |

CC(=O)NC(=O)CCC=O:

| conformer | shape | relative energy (eV) |
| --- | --- | --- |
| 1 | C1-C2-N4-C5 -1°; C2-N4-C5-O6 0°; N4-C5-C7-C8 156°; C5-C7-C8-C9 -68°; C7-C8-C9-O10 -3° | 0.000 |
| 2 | C1-C2-N4-C5 -179°; C2-N4-C5-O6 -176°; N4-C5-C7-C8 173°; C5-C7-C8-C9 -70°; C7-C8-C9-O10 -9° | 0.017 |
| 3 | C1-C2-N4-C5 -3°; C2-N4-C5-O6 0°; N4-C5-C7-C8 82°; C5-C7-C8-C9 -82°; C7-C8-C9-O10 0°; hydrogen bond N4-H···O10 2.12 Å | 0.019 |
| 4 | C1-C2-N4-C5 0°; C2-N4-C5-O6 1°; N4-C5-C7-C8 177°; C5-C7-C8-C9 178°; C7-C8-C9-O10 -1° | 0.039 |

19
CC(=O)NC(=O)CCC=O conformer 1, 0.000 eV
C -2.12 2.05 -0.61
C -2.18 1.13 0.57
O -3.15 1.01 1.28
N -1.06 0.36 0.87
C 0.16 0.28 0.22
O 0.44 0.92 -0.77
C 1.15 -0.65 0.90
C 2.18 -1.15 -0.10
C 1.56 -2.06 -1.12
O 0.40 -2.40 -1.10
H -1.30 2.75 -0.51
H -1.94 1.49 -1.52
H -3.07 2.57 -0.67
H -1.20 -0.25 1.66
H 0.62 -1.49 1.35
H 1.64 -0.09 1.69
H 2.65 -0.32 -0.63
H 2.98 -1.70 0.40
H 2.24 -2.43 -1.91

19
CC(=O)NC(=O)CCC=O conformer 2, 0.017 eV
C 1.25 2.53 -1.96
C 1.08 1.24 -1.20
O 2.01 0.53 -0.89
N -0.24 0.96 -0.90
C -0.79 -0.13 -0.21
O -1.99 -0.20 -0.13
C 0.15 -1.14 0.40
C -0.62 -2.13 1.25
C -1.17 -1.51 2.50
O -0.89 -0.40 2.88
H 0.70 2.49 -2.90
H 0.87 3.37 -1.38
H 2.30 2.68 -2.16
H -0.95 1.60 -1.23
H 0.90 -0.62 0.98
H 0.69 -1.63 -0.41
H -1.46 -2.56 0.70
H 0.02 -2.96 1.55
H -1.85 -2.14 3.09

19
CC(=O)NC(=O)CCC=O conformer 3, 0.019 eV
C -2.83 0.40 1.06
C -2.20 0.05 -0.25
O -2.80 0.08 -1.30
N -0.86 -0.35 -0.27
C 0.05 -0.42 0.77
O -0.21 -0.13 1.92
C 1.43 -0.88 0.36
C 2.27 0.26 -0.22
C 2.01 0.54 -1.67
O 1.21 -0.06 -2.35
H -3.87 0.65 0.88
H -2.75 -0.43 1.76
H -2.30 1.23 1.52
H -0.50 -0.55 -1.19
H 1.37 -1.69 -0.36
H 1.90 -1.25 1.27
H 2.13 1.19 0.34
H 3.33 0.03 -0.14
H 2.61 1.35 -2.12

19
CC(=O)NC(=O)CCC=O conformer 4, 0.039 eV
C -0.34 0.23 3.25
C 0.83 0.77 2.48
O 1.77 1.33 2.99
N 0.84 0.61 1.09
C -0.09 0.01 0.25
O -1.13 -0.47 0.64
C 0.32 0.04 -1.20
C -0.68 -0.67 -2.09
C -0.30 -0.62 -3.54
O 0.68 -0.07 -3.97
H -0.46 -0.84 3.06
H -0.15 0.41 4.30
H -1.26 0.71 2.93
H 1.67 0.99 0.66
H 1.31 -0.41 -1.30
H 0.44 1.08 -1.52
H -0.79 -1.72 -1.80
H -1.68 -0.24 -1.98
H -1.00 -1.13 -4.23

O=C(Oc1nnc(OC(=O)c2cnncn2)s1)c1ccccc1:

| conformer | shape | relative energy (eV) |
| --- | --- | --- |
| 1 | O1-C2-O3-C4 1°; C2-O3-C4-N5 178°; N6-C7-O8-C9 178°; C7-O8-C9-O10 0°; O8-C9-C11-C12 177° | 0.000 |
| 2 | O1-C2-O3-C4 0°; C2-O3-C4-N5 179°; N6-C7-O8-C9 179°; C7-O8-C9-O10 0°; O8-C9-C11-C12 -1° | 0.013 |
| 3 | O1-C2-O3-C4 -1°; C2-O3-C4-N5 180°; N6-C7-O8-C9 90°; C7-O8-C9-O10 4°; O8-C9-C11-C12 175° | 0.049 |
| 4 | O1-C2-O3-C4 -3°; C2-O3-C4-N5 -108°; N6-C7-O8-C9 -177°; C7-O8-C9-O10 0°; O8-C9-C11-C12 -180° | 0.100 |

CC(=O)SCC(N)=O:

| conformer | shape | relative energy (eV) |
| --- | --- | --- |
| 1 | C1-C2-S4-C5 177°; C2-S4-C5-C6 87°; S4-C5-C6-N7 -83°; C5-C6-N7-H14 9°; hydrogen bond N7-H···O3 2.08 Å | 0.000 |
| 2 | C1-C2-S4-C5 177°; C2-S4-C5-C6 -99°; S4-C5-C6-N7 9°; C5-C6-N7-H14 -3° | 0.112 |
| 3 | C1-C2-S4-C5 176°; C2-S4-C5-C6 90°; S4-C5-C6-N7 1°; C5-C6-N7-H14 -177° | 0.112 |

15
CC(=O)SCC(N)=O conformer 1, 0.000 eV
C 2.50 -0.04 1.10
C 1.03 -0.16 0.79
O 0.16 0.27 1.51
S 0.71 -1.01 -0.73
C -1.10 -1.04 -0.70
C -1.71 0.21 -1.30
N -1.79 1.26 -0.46
O -2.10 0.23 -2.46
H 2.73 1.01 1.27
H 3.12 -0.43 0.30
H 2.70 -0.59 2.02
H -1.40 -1.89 -1.30
H -1.40 -1.18 0.34
H -1.34 1.22 0.44
H -2.10 2.14 -0.83

15
CC(=O)SCC(N)=O conformer 2, 0.112 eV
C -0.07 -2.54 -1.13
C -0.49 -1.38 -0.27
O -1.63 -1.00 -0.16
S 0.88 -0.60 0.57
C 0.02 0.74 1.40
C 0.07 2.12 0.77
N 0.58 2.22 -0.48
O -0.37 3.07 1.39
H -0.82 -3.33 -1.05
H 0.91 -2.91 -0.86
H -0.04 -2.20 -2.17
H 0.43 0.83 2.40
H -1.03 0.44 1.47
H 0.97 1.42 -0.95
H 0.60 3.12 -0.91

15
CC(=O)SCC(N)=O conformer 3, 0.112 eV
C -2.26 1.27 0.98
C -1.31 0.21 0.51
O -1.62 -0.74 -0.16
S 0.36 0.46 1.10
C 1.13 -1.03 0.45
C 1.73 -0.99 -0.95
N 1.67 0.19 -1.62
O 2.26 -1.99 -1.40
H -3.04 1.40 0.24
H -1.75 2.22 1.15
H -2.71 0.94 1.91
H 1.92 -1.32 1.14
H 0.38 -1.82 0.44
H 2.03 0.21 -2.55
H 1.20 0.98 -1.23

CC(C)CNCCc1ccccc1:

| conformer | shape | relative energy (eV) |
| --- | --- | --- |
| 1 | C1-C2-C4-N5 176°; C2-C4-N5-C6 -179°; C4-N5-C6-C7 -176°; N5-C6-C7-C8 62°; C6-C7-C8-C9 79° | 0.000 |
| 2 | C1-C2-C4-N5 -63°; C2-C4-N5-C6 -180°; C4-N5-C6-C7 177°; N5-C6-C7-C8 -62°; C6-C7-C8-C9 99° | 0.004 |
| 3 | C1-C2-C4-N5 174°; C2-C4-N5-C6 -177°; C4-N5-C6-C7 177°; N5-C6-C7-C8 -61°; C6-C7-C8-C9 97° | 0.005 |
| 4 | C1-C2-C4-N5 -63°; C2-C4-N5-C6 176°; C4-N5-C6-C7 177°; N5-C6-C7-C8 -61°; C6-C7-C8-C9 98° | 0.021 |
| 5 | C1-C2-C4-N5 -179°; C2-C4-N5-C6 -71°; C4-N5-C6-C7 -172°; N5-C6-C7-C8 65°; C6-C7-C8-C9 76° | 0.029 |